**Calculated electron affinities of radicals (isolated molecules, 298.15 K, from a machine-learned potential, ±2 kJ/mol)**

| radical | anion | electron affinity (kJ/mol) |
| --- | --- | --- |
| O=C([CH]C1CC1)C=CC[N+](=O)[O-] | O=C(C=CC[N+](=O)[O-])[CH-]C1CC1 | 226.2 |